Computed tautomeric equilibria (gas phase, 298.15 K, from a machine-learned potential, ±0.018 eV)

tautomer A: tautomer B | ΔH (A to B) (eV) | ΔG (A to B) (eV)
[O-][N+](O)=C1CCCC(CO)N1: O=[N+]([O-])C1CCCC(CO)N1 | -0.468 | -0.435
[O-][N+](O)=C1CCCC(Cl)N1: O=[N+]([O-])C1CCCC(Cl)N1 | -0.355 | -0.327
[O-][N+](O)=C1CCCC(O)N1: O=[N+]([O-])C1CCCC(O)N1 | -0.416 | -0.379
[O-][N+](O)=C1CCCC(S)N1: O=[N+]([O-])C1CCCC(S)N1 | -0.445 | -0.417
[O-][N+](O)=C1CCCCN1: O=[N+]([O-])C1CCCCN1 | -0.428 | -0.406
BrC1=CCNN1: BrC1=NNCC1 | -0.605 | -0.600
C=C(O)CC1=CCNN1: CC(=O)CC1=NNCC1 | -1.030 | -1.081
CC(O)=CC1=CCNN1: CC(=O)CC1=NNCC1 | -0.678 | -0.731
C=C(O)C=C1CCNN1: CC(=O)CC1=NNCC1 | -0.897 | -0.951
CC(=O)C=C1CCNN1: CC(=O)CC1=NNCC1 | -0.129 | -0.144
CC(O)=NC1=NNCC1: CC(=O)NC1=NNCC1 | -0.206 | -0.254
CC(O)=NC1=CCNN1: CC(=O)NC1=NNCC1 | -0.978 | -1.023
C=C(O)NC1=NNCC1: CC(=O)NC1=NNCC1 | -0.907 | -0.947
C=C(O)N=C1CCNN1: CC(=O)NC1=NNCC1 | -1.186 | -1.231
C=C(O)OC1=NNCC1: CC(=O)OC1=NNCC1 | -0.925 | -0.971
CC(=O)OC1=CCNN1: CC(=O)OC1=NNCC1 | -0.608 | -0.608
C=C(O)OC1=CCNN1: CC(=O)OC1=NNCC1 | -1.691 | -1.736
COC(O)=C1CCN=N1: COC(=O)C1=NNCC1 | -0.907 | -0.888
COC(=O)C1CCN=N1: COC(=O)C1=NNCC1 | -0.147 | -0.143
CP(C)C1=CCNN1: CP(C)C1=NNCC1 | -0.584 | -0.583
CS(=O)(=O)C1=CCNN1: CS(=O)(=O)C1=NNCC1 | -0.566 | -0.569